**Computed tautomers (gas phase, 298.15 K, ±0.4 kcal/mol)**

tautomer A,tautomer B,ΔH (A to B) (kcal/mol),ΔG (A to B) (kcal/mol),B at equilibrium (%)
CC(C(=O)O)C(F)(F)F,CC(=C(O)O)C(F)(F)F,20.5,20.3,<1